Conformers (calculated, isolated molecules, atoms numbered as in the SMILES, hydrogens last, machine-learned potential, ±0.4 kJ/mol)

**COC(=O)N[C@@]1(OC(F)(F)F)CCCC(C)(C)[C@@H](S)S1**

conformer: shape, energy above the lowest (kJ/mol)
1: C1-O2-C3-O4 -1°; O2-C3-N5-C6 165°; C3-N5-C6-O7 -58°; N5-C6-O7-C8 -73°; C6-O7-C8-F9 -95°, 0.00
2: C1-O2-C3-O4 0°; O2-C3-N5-C6 166°; C3-N5-C6-O7 -52°; N5-C6-O7-C8 -72°; C6-O7-C8-F9 36°, 0.37
3: C1-O2-C3-O4 0°; O2-C3-N5-C6 165°; C3-N5-C6-O7 -58°; N5-C6-O7-C8 -73°; C6-O7-C8-F9 -95°, 3.18
4: C1-O2-C3-O4 0°; O2-C3-N5-C6 161°; C3-N5-C6-O7 -64°; N5-C6-O7-C8 164°; C6-O7-C8-F9 -63°, 13.42
5: C1-O2-C3-O4 0°; O2-C3-N5-C6 -168°; C3-N5-C6-O7 -179°; N5-C6-O7-C8 -172°; C6-O7-C8-F9 -50°, 15.61

**COC(=O)N[C@@]1(OC(F)(F)F)CCCC(C)(C)[C@H](S)S1**

1: C1-O2-C3-O4 0°; O2-C3-N5-C6 167°; C3-N5-C6-O7 -51°; N5-C6-O7-C8 -73°; C6-O7-C8-F9 149°, 0.00
2: C1-O2-C3-O4 1°; O2-C3-N5-C6 -166°; C3-N5-C6-O7 177°; N5-C6-O7-C8 -85°; C6-O7-C8-F9 -86°, 3.00
3: C1-O2-C3-O4 2°; O2-C3-N5-C6 -163°; C3-N5-C6-O7 174°; N5-C6-O7-C8 49°; C6-O7-C8-F9 43°, 3.50
4: C1-O2-C3-O4 -1°; O2-C3-N5-C6 165°; C3-N5-C6-O7 -62°; N5-C6-O7-C8 -67°; C6-O7-C8-F9 -80°, 4.41
5: C1-O2-C3-O4 -1°; O2-C3-N5-C6 165°; C3-N5-C6-O7 -61°; N5-C6-O7-C8 -65°; C6-O7-C8-F9 164°, 8.46

**C=C/C=C(\C(=O)C(=C)C)C(F)F**

1: C1-C2-C3-C4 180°; C3-C4-C5-O6 119°; C4-C5-C7-C8 -12°; C3-C4-C10-F11 120°, 0.00
2: C1-C2-C3-C4 -179°; C3-C4-C5-O6 -50°; C4-C5-C7-C8 -29°; C3-C4-C10-F11 128°, 7.21
3: C1-C2-C3-C4 179°; C3-C4-C5-O6 125°; C4-C5-C7-C8 156°; C3-C4-C10-F11 120°, 8.21
4: C1-C2-C3-C4 -42°; C3-C4-C5-O6 117°; C4-C5-C7-C8 -18°; C3-C4-C10-F11 118°, 11.82

**C=C(OCC)[C@@]1(F)CCC[C@@]1(Cc1ncncn1)C(F)(F)F**

1: C1-C2-O3-C4 11°; C2-O3-C4-C5 173°; C1-C2-C6-F7 20°; C10-C11-C12-C13 64°; C11-C12-C13-N14 113°, 0.00
2: C1-C2-O3-C4 -5°; C2-O3-C4-C5 -177°; C1-C2-C6-F7 -127°; C10-C11-C12-C13 67°; C11-C12-C13-N14 106°, 2.33
3: C1-C2-O3-C4 6°; C2-O3-C4-C5 176°; C1-C2-C6-F7 11°; C10-C11-C12-C13 61°; C11-C12-C13-N14 -72°, 4.72
4: C1-C2-O3-C4 3°; C2-O3-C4-C5 79°; C1-C2-C6-F7 18°; C10-C11-C12-C13 64°; C11-C12-C13-N14 -69°, 6.90

**C=C(OCC)[C@@]1(F)CCC[C@]1(Cc1ncncn1)C(F)(F)F**

1: C1-C2-O3-C4 0°; C2-O3-C4-C5 179°; C1-C2-C6-F7 5°; C10-C11-C12-C13 -64°; C11-C12-C13-N14 71°, 0.00
2: C1-C2-O3-C4 4°; C2-O3-C4-C5 179°; C1-C2-C6-F7 16°; C10-C11-C12-C13 -61°; C11-C12-C13-N14 74°, 1.41
3: C1-C2-O3-C4 -1°; C2-O3-C4-C5 -172°; C1-C2-C6-F7 33°; C10-C11-C12-C13 64°; C11-C12-C13-N14 144°, 2.78
4: C1-C2-O3-C4 1°; C2-O3-C4-C5 81°; C1-C2-C6-F7 6°; C10-C11-C12-C13 -64°; C11-C12-C13-N14 71°, 5.54

**C#CN1C[C@@H](S[C@@H]2CCCO[C@@H]2CF)C[C@@H]1NC**

1: C4-C5-S6-C7 -70°; C5-S6-C7-C8 -87°; O11-C12-C13-F14 77°; C15-C16-N17-C18 179°; S6 on C7 axial; C13 on C12 equatorial, 0.00
2: C4-C5-S6-C7 -70°; C5-S6-C7-C8 -110°; O11-C12-C13-F14 173°; C15-C16-N17-C18 76°; S6 on C7 axial; C13 on C12 equatorial, 4.19
3: C4-C5-S6-C7 -174°; C5-S6-C7-C8 -138°; O11-C12-C13-F14 69°; C15-C16-N17-C18 -64°; S6 on C7 axial; C13 on C12 equatorial, 5.64
4: C4-C5-S6-C7 -112°; C5-S6-C7-C8 71°; O11-C12-C13-F14 73°; C15-C16-N17-C18 -62°; S6 on C7 axial; C13 on C12 equatorial, 5.69
5: C4-C5-S6-C7 -63°; C5-S6-C7-C8 -68°; O11-C12-C13-F14 56°; C15-C16-N17-C18 -64°; S6 on C7 equatorial; C13 on C12 axial, 10.02